**Enthalpies of homolysis (calculated, gas phase, 298.15 K, some bonds left out, from a machine-learned potential, ±2 kJ/mol)**

**CP(C)CN=C=N**

| bond | radicals formed | enthalpy of homolysis (kJ/mol) |
| --- | --- | --- |
| C-H | [CH2]P(C)CN=C=N + hydrogen atom, [H] | 407.5 |
| C-H | CP(C)[CH]N=C=N + hydrogen atom, [H] | 378.0 |
| N-H | CP(C)CN=C=[N] + hydrogen atom, [H] | 358.7 |
| C-P | methyl radical, [CH3] + C[P]CN=C=N | 317.4 |
| C-N | [CH2]P(C)C + [N]=C=N | 289.6 |
| C-P | C[P]C + [CH2]N=C=N | 275.4 |

**SC1CCCC(S)CC1**

| bond | radicals formed | enthalpy of homolysis (kJ/mol) |
| --- | --- | --- |
| C-H | SC1C[CH]CC(S)CC1 + hydrogen atom, [H] | 403.1 |
| C-H | SC1[CH]CCC(S)CC1 + hydrogen atom, [H] | 398.6 |
| C-H | SC1[CH]CC(S)CCC1 + hydrogen atom, [H] | 397.7 |
| C-H | S[C]1CCCC(S)CC1 + hydrogen atom, [H] | 377.8 |
| S-H | [S]C1CCCC(S)CC1 + hydrogen atom, [H] | 366.3 |
| C-S | sulfanyl radical, [SH] + SC1CC[CH]CCC1 | 299.2 |

**NC(=O)COC(=O)c1cccc(C(N)=O)c1**

| bond | radicals formed | enthalpy of homolysis (kJ/mol) |
| --- | --- | --- |
| C-H | NC(=O)COC(=O)c1c[c]cc(C(N)=O)c1 + hydrogen atom, [H] | 474.4 |
| C-H | NC(=O)COC(=O)c1[c]ccc(C(N)=O)c1 + hydrogen atom, [H] | 474.2 |
| N-H | [NH]C(=O)COC(=O)c1cccc(C(N)=O)c1 + hydrogen atom, [H] | 473.6 |
| C-H | NC(=O)COC(=O)c1[c]c(C(N)=O)ccc1 + hydrogen atom, [H] | 473.1 |
| N-H | [NH]C(=O)c1cccc(C(=O)OCC(N)=O)c1 + hydrogen atom, [H] | 465.9 |
| C-H | NC(=O)COC(=O)c1cc[c]c(C(N)=O)c1 + hydrogen atom, [H] | 464.9 |
| C-C | NC(=O)CO[C]=O + NC(=O)c1c[c]ccc1 | 453.5 |
| C-C | NC(=O)COC(=O)c1c[c]ccc1 + N[C]=O | 423.0 |
| C-N | amino radical, [NH2] + NC(=O)c1cccc(C(=O)OC[C]=O)c1 | 418.1 |
| C-N | NC(=O)COC(=O)c1cccc([C]=O)c1 + amino radical, [NH2] | 414.0 |
| C-O | NC(=O)C[O] + NC(=O)c1cccc([C]=O)c1 | 412.4 |
| C-H | NC(=O)[CH]OC(=O)c1cccc(C(N)=O)c1 + hydrogen atom, [H] | 388.6 |
| C-C | N[C]=O + [CH2]OC(=O)c1cccc(C(N)=O)c1 | 358.7 |
| C-O | [CH2]C(N)=O + NC(=O)c1cccc(C([O])=O)c1 | 356.6 |

**C#Cc1cocc1C#C**

| bond | radicals formed | enthalpy of homolysis (kJ/mol) |
| --- | --- | --- |
| C-C | [C]#C + C#Cc1[c]coc1 | 616.0 |
| C-H | [C]#Cc1cocc1C#C + hydrogen atom, [H] | 545.2 |
| C-H | C#Cc1[c]occ1C#C + hydrogen atom, [H] | 505.9 |

**Nc1ncccc1Cc1ccccc1**

| bond | radicals formed | enthalpy of homolysis (kJ/mol) |
| --- | --- | --- |
| C-H | Nc1nc[c]cc1Cc1ccccc1 + hydrogen atom, [H] | 478.1 |
| C-H | Nc1ncccc1Cc1[c]cccc1 + hydrogen atom, [H] | 473.4 |
| C-H | Nc1ncccc1Cc1cc[c]cc1 + hydrogen atom, [H] | 472.7 |
| C-H | Nc1ncccc1Cc1c[c]ccc1 + hydrogen atom, [H] | 470.8 |
| C-H | Nc1ncc[c]c1Cc1ccccc1 + hydrogen atom, [H] | 468.7 |
| C-H | Nc1n[c]ccc1Cc1ccccc1 + hydrogen atom, [H] | 450.4 |
| C-N | amino radical, [NH2] + [c]1ncccc1Cc1ccccc1 | 444.4 |
| N-H | [NH]c1ncccc1Cc1ccccc1 + hydrogen atom, [H] | 397.6 |
| C-C | Nc1[c]cccn1 + benzyl radical, [CH2]c1ccccc1 | 387.9 |
| C-C | [CH2]c1cccnc1N + phenyl radical, [c]1ccccc1 | 382.8 |
| C-H | Nc1ncccc1[CH]c1ccccc1 + hydrogen atom, [H] | 351.0 |

**NC(O)([SiH3])Cc1ccco1**

| bond | radicals formed | enthalpy of homolysis (kJ/mol) |
| --- | --- | --- |
| C-H | NC(O)([SiH3])Cc1[c]cco1 + hydrogen atom, [H] | 503.2 |
| C-H | NC(O)([SiH3])Cc1cc[c]o1 + hydrogen atom, [H] | 502.7 |
| C-H | NC(O)([SiH3])Cc1c[c]co1 + hydrogen atom, [H] | 502.3 |
| C-C | [CH2]C(N)(O)[SiH3] + [c]1ccco1 | 469.3 |
| N-H | [NH]C(O)([SiH3])Cc1ccco1 + hydrogen atom, [H] | 408.9 |
| Si-H | NC(O)([SiH2])Cc1ccco1 + hydrogen atom, [H] | 386.1 |
| C-O | N[C]([SiH3])Cc1ccco1 + hydroxyl radical, [OH] | 362.5 |
| C-H | NC(O)([SiH3])[CH]c1ccco1 + hydrogen atom, [H] | 360.0 |
| C-N | amino radical, [NH2] + O[C]([SiH3])Cc1ccco1 | 343.0 |
| C-Si | N[C](O)Cc1ccco1 + [SiH3] | 315.9 |
| C-C | N[C](O)[SiH3] + [CH2]c1ccco1 | 274.0 |

**CCCC(=O)CC(=O)O**

| bond | radicals formed | enthalpy of homolysis (kJ/mol) |
| --- | --- | --- |
| O-H | CCCC(=O)CC([O])=O + hydrogen atom, [H] | 463.7 |
| C-O | CCCC(=O)C[C]=O + hydroxyl radical, [OH] | 457.4 |
| C-H | [CH2]CCC(=O)CC(=O)O + hydrogen atom, [H] | 426.3 |
| C-H | C[CH]CC(=O)CC(=O)O + hydrogen atom, [H] | 413.7 |
| C-H | CC[CH]C(=O)CC(=O)O + hydrogen atom, [H] | 382.2 |
| C-H | CCCC(=O)[CH]C(=O)O + hydrogen atom, [H] | 382.2 |
| C-C | methyl radical, [CH3] + [CH2]CC(=O)CC(=O)O | 379.0 |
| C-C | [CH2]CC + O=[C]CC(=O)O | 358.9 |
| C-C | [CH2]C(=O)CCC + O=[C]O | 358.8 |
| C-C | ethyl radical, [CH2]C + [CH2]C(=O)CC(=O)O | 351.4 |
| C-C | CCC[C]=O + [CH2]C(=O)O | 328.5 |